Geometry and vibrations (computed, gas phase, Å, at the energy minimum)

NC(=O)/C=C/C(=O)Cc1cccs1, C9H9NO2S

Frequencies (harmonic, cm-1): 20, 29, 37, 72, 114, 125, 144, 166, 231, 274, 287, 355, 468, 494, 517, 563, 580, 597, 631, 672, 694, 712, 755, 783, 843, 869, 879, 890, 917, 924, 961, 1003, 1059, 1090, 1096, 1112, 1176, 1218, 1264, 1288, 1305, 1328, 1388, 1397, 1467, 1480, 1578, 1629, 1691, 1748, 1767, 3049, 3120, 3173, 3192, 3206, 3227, 3256, 3613, 3755
Zero-point energy: 4.481 eV
Entropy at 298.15 K (vibrations below 60 cm^-1 counted as 60): 484.5 J/(mol K)
Rotational constants (GHz): 1.148, 0.371, 0.322

22
C9H9NO2S
N 2.39 -1.07 -3.52
C 1.45 -0.40 -2.81
O 1.17 0.76 -3.00
C 0.78 -1.23 -1.76
C -0.12 -0.69 -0.94
C -0.80 -1.51 0.10
O -0.58 -2.69 0.23
C -1.79 -0.77 0.98
C -1.13 0.35 1.72
C -1.28 1.69 1.53
C -0.45 2.48 2.39
C 0.31 1.70 3.21
S 0.03 0.03 2.96
H 2.64 -2.02 -3.32
H 2.91 -0.56 -4.22
H 1.02 -2.28 -1.67
H -0.36 0.36 -1.03
H -2.58 -0.35 0.35
H -2.24 -1.50 1.66
H -1.96 2.11 0.80
H -0.43 3.55 2.39
H 1.01 2.03 3.96

C=Cn1cc2ncnc(/C=C/CO)c2c1, C11H11N3O

Frequencies (harmonic, cm-1): 41, 52, 73, 74, 136, 183, 200, 214, 234, 256, 289, 303, 340, 441, 509, 545, 556, 600, 602, 624, 631, 666, 713, 722, 753, 790, 832, 844, 895, 904, 935, 971, 982, 983, 1003, 1018, 1048, 1068, 1132, 1150, 1203, 1216, 1236, 1263, 1316, 1329, 1342, 1367, 1377, 1388, 1413, 1419, 1440, 1460, 1491, 1496, 1547, 1576, 1633, 1703, 1711, 3010, 3076, 3168, 3181, 3181, 3186, 3210, 3266, 3276, 3297, 3836
Zero-point energy: 5.574 eV
Entropy at 298.15 K (vibrations below 60 cm^-1 counted as 60): 485.0 J/(mol K)
Rotational constants (GHz): 1.016, 0.335, 0.253

26
C11H11N3O
C -0.69 -3.70 3.16
C -0.53 -3.14 1.97
N -0.34 -1.76 1.74
C -0.27 -0.78 2.69
C -0.07 0.41 2.02
N 0.07 1.68 2.51
C 0.26 2.58 1.59
N 0.33 2.42 0.23
C 0.19 1.21 -0.26
C 0.25 1.00 -1.71
C 0.57 1.96 -2.58
C 0.64 1.78 -4.06
O 0.20 0.52 -4.51
C -0.02 0.12 0.62
C -0.19 -1.25 0.48
H -0.68 -3.14 4.08
H -0.84 -4.77 3.22
H -0.55 -3.72 1.06
H -0.37 -0.99 3.74
H 0.39 3.60 1.92
H 0.05 -0.00 -2.07
H 0.79 2.95 -2.19
H 1.67 1.87 -4.39
H 0.08 2.59 -4.55
H -0.74 0.45 -4.32
H -0.21 -1.89 -0.38

NCCCC[SiH3], C4H13NSi

Frequencies (harmonic, cm-1): 60, 94, 104, 141, 156, 215, 258, 346, 450, 518, 622, 732, 765, 782, 849, 905, 950, 966, 969, 989, 1031, 1050, 1072, 1105, 1147, 1203, 1251, 1287, 1326, 1335, 1347, 1394, 1438, 1457, 1492, 1505, 1527, 1660, 2240, 2242, 2248, 2974, 3011, 3018, 3026, 3045, 3058, 3072, 3085, 3500, 3586
Zero-point energy: 4.501 eV
Entropy at 298.15 K (vibrations below 60 cm^-1 counted as 60): 390.9 J/(mol K)
Rotational constants (GHz): 13.478, 0.792, 0.770

19
C4H13NSi
N -0.59 -0.58 3.29
C 0.08 -0.84 2.02
C -0.40 0.12 0.95
C 0.28 -0.09 -0.39
C -0.22 0.88 -1.47
Si 0.62 0.63 -3.12
H -1.59 -0.75 3.19
H -0.26 -1.21 4.01
H -0.06 -1.87 1.66
H 1.15 -0.70 2.17
H -1.48 0.00 0.82
H -0.24 1.14 1.30
H 1.36 0.04 -0.26
H 0.13 -1.12 -0.72
H -0.07 1.91 -1.14
H -1.30 0.75 -1.60
H 0.10 1.58 -4.13
H 0.40 -0.75 -3.60
H 2.08 0.85 -2.99

O=C(O)CCCB(O)O, C4H9BO4

Frequencies (harmonic, cm-1): 30, 45, 46, 142, 171, 264, 307, 408, 437, 484, 506, 529, 530, 623, 633, 660, 739, 797, 851, 908, 979, 1011, 1012, 1039, 1112, 1140, 1180, 1203, 1273, 1308, 1328, 1388, 1413, 1420, 1434, 1463, 1472, 1493, 1813, 3015, 3051, 3056, 3064, 3099, 3109, 3771, 3849, 3892
Zero-point energy: 3.936 eV
Entropy at 298.15 K (vibrations below 60 cm^-1 counted as 60): 413.1 J/(mol K)
Rotational constants (GHz): 2.689, 0.813, 0.809

18
C4H9BO4
O -1.82 1.10 -1.50
C -1.73 1.17 -0.30
O -2.07 2.28 0.38
C -1.28 0.07 0.62
C -0.64 -1.10 -0.11
C 0.69 -0.75 -0.76
B 1.86 -0.40 0.23
O 3.05 0.15 -0.18
O 1.73 -0.66 1.56
H -2.38 2.92 -0.28
H -2.16 -0.25 1.18
H -0.59 0.50 1.36
H -1.34 -1.46 -0.87
H -0.50 -1.91 0.61
H 1.03 -1.61 -1.36
H 0.55 0.05 -1.49
H 3.08 0.32 -1.12
H 2.52 -0.42 2.05